## Geometry, computed (isolated molecules, Å, at the energy minimum)

23
C6H13FN2O
H -1.982 1.328 -0.439
H 0.521 1.559 -0.584
H 1.111 0.147 -1.500
H -1.028 -0.560 1.982
N -1.260 -0.637 -0.542
N -0.052 -0.367 0.169
H -2.847 0.251 -1.531
H -0.801 1.132 1.481
C -0.340 0.134 1.502
H 0.817 0.646 3.253
H 2.628 -0.429 0.359
C -1.860 0.532 -1.171
C 2.153 0.557 0.320
C 0.963 0.203 2.272
H -1.281 0.916 -2.020
H 1.373 -0.805 2.388
H -1.973 -1.958 -1.970
O 1.908 1.032 1.605
C 0.884 0.526 -0.505
H -0.333 -1.390 -2.313
C -1.023 -1.690 -1.511
H -0.613 -2.556 -0.999
F 3.034 1.431 -0.245

Structure: CN(C)N1CCO[C@H](F)C1